Vibrations of O=C(OCF)[C@@H](O)Cl, C3H4ClFO3, computed (isolated molecules, harmonic):

Frequencies (harmonic, cm-1): 60, 71, 103, 177, 241, 332, 361, 447, 476, 569, 655, 738, 810, 919, 1057, 1104, 1150, 1193, 1226, 1283, 1318, 1341, 1458, 1477, 1524, 1823, 3112, 3161, 3191, 3741
Zero-point energy: 50.2 kcal/mol
Entropy at 298.15 K (vibrations below 60 cm^-1 counted as 60): 384.3 J/(mol K)
Rotational constants (GHz): 3.360, 0.952, 0.823